Calculated proton affinities (gas phase, 298.15 K, ±0.5 kcal/mol)

CCc1ccc(Cc2ccccc2)nc1

{"ion_formed": "CCc1ccc(Cc2ccccc2)[nH+]c1", "atom": "N", "proton_affinity_kcal_per_mol": 235.1}

CCc1ccc(Cl)cn1

{"ion_formed": "CCc1ccc(Cl)c[nH+]1", "atom": "N", "proton_affinity_kcal_per_mol": 221.8}

CCc1ccc(Cl)nc1

{"ion_formed": "CCc1ccc(Cl)[nH+]c1", "atom": "N", "proton_affinity_kcal_per_mol": 219.7}